Reaction thermochemistry (computed, gas phase, 298.15 K, ±0.6 to 1.3 kcal/mol)

reaction	type	heat of reaction (kcal/mol)	ΔG (kcal/mol)
CC(=O)Nc1ccc(C(C)=O)cc1C(N)=O -> CC(=O)Nc1ccc(C(C)=O)cc1C#N + O	reverse of the addition of water to the C≡N bond	21.0	9.3
C=CC1CC(F)C(Cl)CC1=O + Cl -> C=CC1CC(F)CCC1=O + ClCl	reverse of the chlorination of a saturated carbon	27.2	26.5
Clc1ccc(CN2CCN(Cl)CC2)cc1 + Cl -> ClN1CCN(Cc2ccccc2)CC1 + ClCl	reverse of the chlorination of the aromatic ring	29.5	28.8
N#Cc1ccc(C(O)S)c(Cl)c1 + Cl -> N#Cc1ccc(C(O)S)cc1 + ClCl	reverse of the chlorination of the aromatic ring	28.0	27.2
O=[N+]([O-])C(Cl)OS(=O)(=O)O + Cl -> O=[N+]([O-])COS(=O)(=O)O + ClCl	reverse of the chlorination of a saturated carbon	21.4	20.7
CSc1nc2ccc(C(C)C)cc2[nH]1 -> CSc1nc2ccc(C3CC3)cc2[nH]1 + [H][H]	reverse of the opening of the three-membered ring with hydrogen	36.8	28.8
C#CCSCN + CC(=O)O -> C#CCSCNC(C)=O + O	reverse of the hydrolysis of the C(=O)-N bond	-5.2	-3.4
CCOC(C(CC)c1cc[nH]c1[N+](=O)[O-])C(c1cccnn1)[Si](C)(C)C + O -> CCOC(C(CC)c1cc[nH]c1)C(c1cccnn1)[Si](C)(C)C + O[N+](=O)[O-]	reverse of the nitration of the aromatic ring with nitric acid	34.9	32.4
CC(=O)O + O=S(=O)(CF)NCO -> CC(=O)OCNS(=O)(=O)CF + O	reverse of the hydrolysis of the C(=O)-O bond	-1.6	-0.1
NC1COCNC1(Cl)NO + Cl -> NC1COCNC1NO + ClCl	reverse of the chlorination of a saturated carbon	34.1	33.0
CC(=O)CN=CCCc1ccccc1[N+](=O)[O-] + O -> CC(=O)CN=CCCc1ccccc1 + O[N+](=O)[O-]	reverse of the nitration of the aromatic ring with nitric acid	28.0	26.3
CC(=O)C(C)CCC(=O)O + O -> CC(=O)C(C)CCC=O + OO	reverse of the oxidation of the C(=O)-H group with hydrogen peroxide	88.7	87.3